Isomers, computed (gas phase, 298.15 K)

C9H17NO (±0.2 kcal/mol)

isomer,enthalpy above the lowest of these (kcal/mol)
C=CC/C=C/N(C)CCOC,0.0
C=CC/C=C\N(C)CCOC,3.2

C7H14FOP (±0.2 kcal/mol)

isomer,enthalpy above the lowest of these (kcal/mol)
CP(C)C[C@@H]1OCC[C@H]1F,0.0
CP(C)C[C@@H]1OCC[C@@H]1F,1.4

C6H11NS (±0.18 kcal/mol)

isomer,enthalpy above the lowest of these (kcal/mol)
C1NC[C@@H]2CC[C@@H]2S1,0.0
C1NC[C@@H]2CC[C@H]2S1,2.4

C6H15O4PS (±0.5 kcal/mol)

isomer,enthalpy above the lowest of these (kcal/mol)
COP(=O)(OC)OCCCCS,0.0
COP(=O)(C[C@@H](O)CSC)OC,15.3
CP(C)C[C@@H](O)[C@@H](O)S(C)(=O)=O,74.0
CP(C)[C@@H](O)[C@H](O)CS(C)(=O)=O,74.8
CO[C@@](O)(CS(C)(=O)=O)P(C)C,80.9

C6H11ClN2O2 (±0.2 kcal/mol)

isomer,enthalpy above the lowest of these (kcal/mol)
CO[C@@H]1CCN[C@H](Cl)N1C=O,0.0
CO[C@@H]1CCN[C@@H](Cl)N1C=O,0.3

C17H28N2OS (±0.3 kcal/mol)

isomer,enthalpy above the lowest of these (kcal/mol)
CC(C)(CCc1ccon1)CS[C@@H]1CC[C@H]2CCCN[C@H]21,0.0
CC(C)(CCc1ccon1)CS[C@@H]1CC[C@H]2CCCN[C@@H]21,1.5
CC(C)(CCc1ccon1)CS[C@@H]1CC[C@@H]2CCCN[C@H]21,2.4
CC(C)(CCc1ccon1)CS[C@@H]1CC[C@@H]2CCCN[C@@H]21,3.1